# Electron affinities of radicals (calculated, isolated molecules, 298.15 K, ±0.5 kcal/mol)

radical: anion; electron affinity (kcal/mol)
- N#C[CH]C(O)Cc1ccccc1: N#C[CH-]C(O)Cc1ccccc1; 45.7
- N#CCC([O])Cc1ccccc1: N#CCC([O-])Cc1ccccc1; 65.6
- [O]Cc1ccc2ccc(Br)cc2n1: [O-]Cc1ccc2ccc(Br)cc2n1; 56.2